**Calculated bond lengths and angles (isolated molecules, atoms numbered as in the SMILES, hydrogens last)**

CN(C)CC(=C=O)S(C)(=O)=O

bond: length (Å)
C1-N2: 1.452
N2-C3: 1.454
N2-C4: 1.456
C4-C5: 1.504
C5=C6: 1.322
C6=O7: 1.154
C5-S8: 1.745
S8-C9: 1.763
S8=O10: 1.431
S8=O11: 1.434

angle: value (degrees)
C1-N2-C3: 110.4
C1-N2-C4: 111.1
C3-N2-C4: 109.8
N2-C4-C5: 112.1
C4-C5-C6: 124.2
C4-C5-S8: 120.9
C6-C5-S8: 114.8
C5-C6-O7: 179.1
C5-S8-C9: 104.4
C5-S8-O10: 107.2
C5-S8-O11: 107.2
C9-S8-O10: 107.5
C9-S8-O11: 108.4
O10-S8-O11: 121.0

C[C@@H](N)c1snnc1S

bond: length (Å)
C1-C2: 1.524
C2-N3: 1.461
C2-C4: 1.496
C4:S5: 1.695
S5:N6: 1.672
N6:N7: 1.291
N7:C8: 1.368
C8-S9: 1.753
C8:C4: 1.372

angle: value (degrees)
C1-C2-N3: 109.2
C1-C2-C4: 110.6
N3-C2-C4: 108.5
C2-C4-S5: 124.5
C2-C4-C8: 128.7
S5-C4-C8: 106.8
C4-S5-N6: 93.4
S5-N6-N7: 111.9
N6-N7-C8: 113.2
N7-C8-S9: 120.3
N7-C8-C4: 114.8
S9-C8-C4: 124.9

C=CO[C@@H](/C=C\C(C)C)OC

bond: length (Å)
C1=C2: 1.332
C2-O3: 1.362
O3-C4: 1.415
C4-C5: 1.504
C5=C6: 1.334
C6-C7: 1.500
C7-C8: 1.529
C7-C9: 1.526
C4-O10: 1.401
O10-C11: 1.419

angle: value (degrees)
C1-C2-O3: 128.1
C2-O3-C4: 117.0
O3-C4-C5: 105.7
O3-C4-O10: 112.4
C5-C4-O10: 114.0
C4-C5-C6: 123.5
C5-C6-C7: 126.5
C6-C7-C8: 109.8
C6-C7-C9: 110.2
C8-C7-C9: 110.7
C4-O10-C11: 114.2

C[C@@H](C=O)CC1CC1

bond: length (Å)
C1-C2: 1.530
C2-C3: 1.507
C3=O4: 1.207
C2-C5: 1.522
C5-C6: 1.505
C6-C7: 1.503
C7-C8: 1.506
C8-C6: 1.499

angle: value (degrees)
C1-C2-C3: 107.9
C1-C2-C5: 112.5
C3-C2-C5: 112.6
C2-C3-O4: 125.2
C2-C5-C6: 113.3
C5-C6-C7: 118.7
C5-C6-C8: 119.3
C7-C6-C8: 60.2
C6-C7-C8: 59.8
C7-C8-C6: 60.0

CS(=O)(=O)[C@@H]1CC[C@@H](C#N)[C@@H](Cl)C1

bond: length (Å)
C1-S2: 1.768
S2=O3: 1.434
S2=O4: 1.439
S2-C5: 1.795
C5-C6: 1.531
C6-C7: 1.526
C7-C8: 1.536
C8-C9: 1.469
C9#N10: 1.156
C8-C11: 1.529
C11-Cl12: 1.784
C11-C13: 1.520
C13-C5: 1.536

angle: value (degrees)
C1-S2-O3: 107.5
C1-S2-O4: 107.8
C1-S2-C5: 104.4
O3-S2-O4: 119.5
O3-S2-C5: 107.3
O4-S2-C5: 109.3
S2-C5-C6: 113.7
S2-C5-C13: 109.1
C6-C5-C13: 112.4
C5-C6-C7: 113.6
C6-C7-C8: 111.2
C7-C8-C9: 109.9
C7-C8-C11: 108.9
C9-C8-C11: 111.1